# Calculated isomers (gas phase, 298.15 K)

## C8H11BN2O6S (±0.03 eV)

| isomer | ΔH relative to the lowest isomer listed (eV) |
| --- | --- |
| C[C@@]1(C(=O)O)C[C@H](Oc2cnno2)S[C@@H]1B(O)O | 0.000 |
| O=C(O)c1oncc1O[C@@H]1CN[C@@H](B(O)O)SC1 | 0.507 |

## C4H8N2O3S (±0.02 eV)

| isomer | ΔH relative to the lowest isomer listed (eV) |
| --- | --- |
| N#CCS(=O)(=O)NCCO | 0.000 |
| N#CCNS(=O)(=O)CCO | 0.008 |
| COCNS(=O)(=O)CC#N | 0.288 |
| COCS(=O)(=O)NCC#N | 0.592 |
| CC(=O)NCSC[N+](=O)[O-] | 1.452 |

## C10H17F (±0.009 eV)

| isomer | ΔH relative to the lowest isomer listed (eV) |
| --- | --- |
| CC1(F)C[C@@H]2CCCC[C@H]2C1 | 0.000 |
| C[C@@]1(F)C[C@H]2CCCC[C@H]2C1 | 0.032 |
| C[C@]1(F)C[C@H]2CCCC[C@H]2C1 | 0.038 |

## C14H13NO (±0.03 eV)

| isomer | ΔH relative to the lowest isomer listed (eV) |
| --- | --- |
| CC(=O)CC1=C[C@@H](c2ccc(C#N)cc2)C1 | 0.000 |
| N#Cc1ccc(/C=C/C=C/C=C/CO)cc1 | 0.103 |